A distorted molecule: computed forces (eV/Å, ±0.009) and positions (Å); atoms in the order of the SMILES, hydrogens last

CCc1nccc(C=O)n1:

Energy above the relaxed shape: 6.68 eV

Forces:
C1 1.56 -3.76 -4.38
C2 -6.52 1.01 6.54
C3 -0.08 -6.53 -6.63
N4 2.29 2.57 11.55
C5 -3.88 0.83 -15.68
C6 0.14 8.44 6.41
C7 0.27 -6.45 -5.47
C8 0.98 0.34 8.38
O9 -0.93 -1.07 -3.91
N10 1.49 2.52 8.46
H11 1.22 0.44 6.08
H12 0.42 1.24 -1.36
H13 -0.42 2.01 0.22
H14 1.63 1.97 -2.99
H15 2.61 -1.93 -0.69
H16 0.61 -2.29 0.95
H17 -1.12 -0.24 -4.55
H18 -0.26 0.90 -2.92

Positions:
C1 1.67 0.73 2.10
C2 0.29 0.42 1.93
C3 -0.26 0.36 0.65
N4 -0.57 1.38 -0.08
C5 -0.85 1.47 -1.20
C6 -0.85 0.17 -2.18
C7 -0.53 -0.75 -1.35
C8 -0.48 -2.19 -2.14
O9 -0.90 -2.40 -3.18
N10 -0.25 -0.88 -0.15
H11 1.84 0.80 3.05
H12 2.05 1.60 1.67
H13 2.23 -0.24 1.78
H14 -0.16 -0.45 2.77
H15 -0.52 1.35 2.36
H16 -1.13 2.53 -1.68
H17 -1.13 0.08 -3.12
H18 -0.20 -2.96 -1.11

Bond to hydrogen, length, relaxed length, force on H away from its neighbour:
C1–H11 0.97 1.09 6.22
C1–H12 1.04 1.10 1.75
C1–H13 1.16 1.09 -1.94
C2–H14 1.29 1.09 -3.84
C2–H15 1.31 1.09 -3.22
C5–H16 1.20 1.08 -2.55
C6–H17 0.98 1.07 4.68
C8–H18 1.32 1.09 -2.87